Electron affinities of radicals, computed (gas phase, 298.15 K, ±0.7 kcal/mol)

| radical | anion | electron affinity (kcal/mol) |
| --- | --- | --- |
| [NH]NC12CCc3c[nH]nc3C1CSC(S(N)(=O)=O)C2 | [NH-]NC12CCc3c[nH]nc3C1CSC(S(N)(=O)=O)C2 | 24.6 |
| NNC12CCC3=C[N]N=C3C1CSC(S(N)(=O)=O)C2 | NNC12CCc3c[n-]nc3C1CSC(S(N)(=O)=O)C2 | 80.9 |
| NNC12CCc3c[nH]nc3C1CS[C](S(N)(=O)=O)C2 | NNC12CCc3c[nH]nc3C1CS[C-](S(N)(=O)=O)C2 | 41.8 |
| [NH]S(=O)(=O)C1CC2(NN)CCc3c[nH]nc3C2CS1 | [NH-]S(=O)(=O)C1CC2(NN)CCc3c[nH]nc3C2CS1 | 88.2 |
| [NH]NC12CNCCCOC1CCS2 | [NH-]NC12CNCCCOC1CCS2 | 12.8 |
| NNC12C[N]CCCOC1CCS2 | NNC12C[N-]CCCOC1CCS2 | 31.3 |
| NNC12CSCC(Oc3ccccc3)CC1(C([O])=O)CCS2 | NNC12CSCC(Oc3ccccc3)CC1(C(=O)[O-])CCS2 | 88.6 |
| [NH]NC1C(C=O)C1C=O | [NH-]NC1C(C=O)C1C=O | 15.5 |
| NNC1[C](C=O)C1C=O | NNC1[C-](C=O)C1C=O | 60.9 |
| N[N]C1CC(Br)NN1 | N[N-]C1CC(Br)NN1 | 19.8 |
| N[N]C1CC(COc2csc(C(=O)O)n2)CNC1O | N[N-]C1CC(COc2csc(C(=O)O)n2)CNC1O | 25.5 |
| NNC1CC(COc2csc(C([O])=O)n2)CNC1O | NNC1CC(COc2csc(C(=O)[O-])n2)CNC1O | 99.7 |
| NNC1CC(COc2csc(C(=O)O)n2)C[N]C1O | NNC1CC(COc2csc(C(=O)O)n2)C[N-]C1O | 40.4 |
| NNC1CC(COc2csc(C(=O)O)n2)CNC1[O] | NNC1CC(COc2csc(C(=O)O)n2)CNC1[O-] | 66.1 |
| [NH]NC1CC(N)(CO)C1 | [NH-]NC1CC(N)(CO)C1 | 6.9 |
| N[N]C1CC(N)(CO)C1 | N[N-]C1CC(N)(CO)C1 | 10.2 |
| [NH]C1(CO)CC(NN)C1 | [NH-]C1(CO)CC(NN)C1 | 38.7 |
| NNC1CC(N)(C[O])C1 | NNC1CC(N)(C[O-])C1 | 51.9 |
| [NH]NC1CC(NO)(NO)C2NCCC12 | [NH-]NC1CC(NO)(NO)C2NCCC12 | 11.7 |
| N[N]C1CC(NO)(NO)C2NCCC12 | N[N-]C1CC(NO)(NO)C2NCCC12 | 27.2 |
| NNC1CC([N]O)(NO)C2NCCC12 | NNC1CC([N-]O)(NO)C2NCCC12 | 37.1 |
| NNC1CC(N[O])(NO)C2NCCC12 | NNC1CC(N[O-])(NO)C2NCCC12 | 31.8 |
| NNC1CC(NO)(NO)C2[N]CCC12 | NNC1CC(NO)(NO)C2[N-]CCC12 | 44.1 |
| [NH]NC1CC([N+](=O)[O-])C(C(=O)NC2CCCNCCC2)CCN1 | [NH-]NC1CC([N+](=O)[O-])C(C(=O)NC2CCCNCCC2)CCN1 | 16.4 |
| N[N]C1CC([N+](=O)[O-])C(C(=O)NC2CCCNCCC2)CCN1 | N[N-]C1CC([N+](=O)[O-])C(C(=O)NC2CCCNCCC2)CCN1 | 27.6 |
| NNC1CC([N+](=O)[O-])[C](C(=O)NC2CCCNCCC2)CCN1 | NNC1CC([N+](=O)[O-])[C-](C(=O)NC2CCCNCCC2)CCN1 | 44.5 |
| NNC1CC([N+](=O)[O-])C(C(=O)[N]C2CCCNCCC2)CCN1 | NNC1CC([N+](=O)[O-])C(C(=O)[N-]C2CCCNCCC2)CCN1 | 72.0 |
| NNC1CC([N+](=O)[O-])C(C(=O)NC2CCC[N]CCC2)CCN1 | NNC1CC([N+](=O)[O-])C(C(=O)NC2CCC[N-]CCC2)CCN1 | 24.6 |
| NNC1CC([N+](=O)[O-])C(C(=O)NC2CCCNCCC2)CC[N]1 | NNC1CC([N+](=O)[O-])C(C(=O)NC2CCCNCCC2)CC[N-]1 | 41.0 |